Calculated positions (Å), a relaxed molecule. Atoms in the order of the SMILES, hydrogens last

C=C[C@@H](CC#N)C[C@@H](C=C)C(N)=O

Angles: C1–C2–C3 124°, C2–C3–C4 109°, C2–C3–C7 113°, C4–C3–C7 110°, C3–C4–C5 112°, C4–C5–N6 178°, C3–C7–C8 113°, C7–C8–C9 111°, C7–C8–C11 111°, C9–C8–C11 107°, C8–C9–C10 124°, C8–C11–N12 115°, C8–C11–O13 123°, N12–C11–O13 123°

{"atoms": ["C", "C", "C", "C", "C", "N", "C", "C", "C", "C", "C", "N", "O", "H", "H", "H", "H", "H", "H", "H", "H", "H", "H", "H", "H", "H", "H"],
 "positions": [[-0.477, -2.274, 1.687], [-0.558, -0.945, 1.723], [-1.298, -0.128, 0.707], [-2.45, 0.614, 1.408], [-3.28, 1.361, 0.462], [-3.92, 1.936, -0.311], [-0.393, 0.868, -0.023], [0.767, 0.204, -0.764], [1.309, 1.106, -1.838], [1.331, 0.796, -3.133], [1.92, -0.12, 0.189], [2.707, -1.156, -0.206], [2.133, 0.514, 1.204], [-0.958, -2.843, 0.902], [0.073, -2.826, 2.436], [-0.054, -0.394, 2.509], [-1.734, -0.809, -0.03], [-3.086, -0.095, 1.937], [-2.049, 1.312, 2.145], [0.02, 1.585, 0.69], [-0.995, 1.422, -0.744], [0.427, -0.726, -1.23], [1.691, 2.063, -1.501], [0.946, -0.149, -3.492], [1.723, 1.484, -3.868], [2.635, -1.511, -1.141], [3.573, -1.288, 0.285]]}